Reaction energies (calculated, gas phase, 298.15 K, machine-learned potential, ±3 kJ/mol)

| reaction | reaction enthalpy (kJ/mol) |
| --- | --- |
| COC(=O)CC(=O)NCc1ccccc1 + methane, C = CNC(=O)CC(=O)OC + toluene, Cc1ccccc1 | 16 |
| COC(=O)CC(=O)NCc1ccccc1 + chlorine, ClCl = COC(=O)CC(=O)NCc1ccc(Cl)cc1 + hydrogen chloride, Cl | -124 |
| COC(=O)CC(=O)NCc1ccccc1 + water, O = methanol, CO + O=C(O)CC(=O)NCc1ccccc1 | 22 |
| COC(=O)CC(=O)NCc1ccccc1 + nitric acid, O[N+](=O)[O-] = COC(=O)CC(=O)NCc1cccc([N+](=O)[O-])c1 + water, O | -127 |
| O=C(O)C(O)C(=O)CO + methane, C = CC(=O)CO + O=C(O)CO | 19 |
| O=C(O)C(O)C(=O)CO + methanol, CO = COC(=O)C(O)C(=O)CO + water, O | -8 |
| O=C(O)C(O)C(=O)CO + methylamine, CN = CN=C(CO)C(O)C(=O)O + water, O | -16 |
| O=C(O)C(O)C(=O)CO = O=C(CO)CO + carbon dioxide, O=C=O | -20 |
| C=CCC=CC(=O)CC=O + bromine, BrBr = C=CCC(Br)C(Br)C(=O)CC=O | -103 |
| C=CCC=CC(=O)CC=O + hydrogen, [H][H] = CCCC=CC(=O)CC=O | -128 |
| C=CCC=CC(=O)CC=O + hydroxylamine, NO = C=CCC=CC(=O)CC=NO + water, O | -54 |
| C=CCC=CC(=O)CC=O + methanol, CO = C=CCC=CC(=O)CC(O)OC | -59 |
| CC(=O)Nc1ccnc(C(=O)O)n1 + chlorine, ClCl = CC(=O)Nc1cc(Cl)nc(C(=O)O)n1 + hydrogen chloride, Cl | -123 |
| CC(=O)Nc1ccnc(C(=O)O)n1 + chlorine, ClCl = O=C(CCl)Nc1ccnc(C(=O)O)n1 + hydrogen chloride, Cl | -105 |
| CC(=O)Nc1ccnc(C(=O)O)n1 = CC(=O)Nc1ccncn1 + carbon dioxide, O=C=O | -30 |
| CC(=O)Nc1ccnc(C(=O)O)n1 + methylamine, CN = CNC(=O)c1nccc(NC(C)=O)n1 + water, O | -40 |
| CC(=O)OCOc1cccc(CO)c1 + chlorine, ClCl = O=C(CCl)OCOc1cccc(CO)c1 + hydrogen chloride, Cl | -91 |
| CC(=O)OCOc1cccc(CO)c1 + chlorine, ClCl = CC(=O)OCOc1cc(CO)ccc1Cl + hydrogen chloride, Cl | -115 |
| CC(=O)OCOc1cccc(CO)c1 + chlorine, ClCl = CC(=O)OC(Cl)Oc1cccc(CO)c1 + hydrogen chloride, Cl | -121 |
| CC(=O)OCOc1cccc(CO)c1 + nitric acid, O[N+](=O)[O-] = CC(=O)OCOc1cc(CO)cc([N+](=O)[O-])c1 + water, O | -127 |
| C=CN1C=CNC=C1 + water, O = CC(O)N1C=CNC=C1 | -48 |
| C=CN1C=CNC=C1 + 1,3-butadiene, C=CC=C = C1=CCC(N2C=CNC=C2)CC1 | -145 |
| C=CN1C=CNC=C1 + hydrogen bromide, Br = C=CN1C=CNC(Br)C1 | -79 |
| C=CN1C=CNC=C1 + hydrogen chloride, Cl = CC(Cl)N1C=CNC=C1 | -66 |